Computed geometry and vibrations (isolated molecules, Å, at the energy minimum):

**NCC(=O)NCc1ccco1, C7H10N2O2**

Vibrational wavenumbers, cm⁻¹: 30, 40, 46, 114, 176, 202, 219, 276, 346, 430, 508, 573, 612, 622, 654, 674, 745, 766, 827, 842, 868, 883, 900, 943, 962, 1008, 1036, 1088, 1106, 1114, 1179, 1181, 1236, 1250, 1267, 1327, 1328, 1389, 1400, 1429, 1466, 1484, 1546, 1557, 1646, 1667, 1746, 3047, 3080, 3102, 3144, 3260, 3271, 3292, 3525, 3597, 3611
Zero-point energy: 452 kJ/mol
Entropy at 298.15 K (vibrations below 60 cm^-1 counted as 60): 431.0 J/(mol K)
Rotational constants (GHz): 2.224, 0.604, 0.558

21
NCC(=O)NCc1ccco1
O 0.7992 2.0134 0.7960
C -1.9504 -1.8016 2.1206
H -2.7898 -1.8231 2.7921
H -0.0341 1.9092 -3.5100
N 0.5785 1.5662 -2.7853
C -1.7539 -2.6170 1.0574
H 0.8629 3.2500 -1.4652
N 1.0335 0.1877 -0.5340
H 1.5256 1.7013 -3.1106
C -0.0265 -1.2754 1.1186
H -2.3158 -3.4294 0.6360
C 1.2421 -0.7246 0.5740
H 0.8311 -0.1537 -1.4604
C 0.7529 1.4897 -0.3048
H -0.6257 -0.1199 2.8491
C -0.8204 -0.9217 2.1592
O -0.5852 -2.3140 0.4301
H -0.7130 2.4828 -1.4276
H 1.7489 -0.1713 1.3602
C 0.3536 2.2875 -1.5356
H 1.8866 -1.5360 0.2402

**NC[C@@H](N)C(=O)NC[C@@H]1CO1, C6H13N3O2**

Vibrational wavenumbers, cm⁻¹: 12, 50, 55, 79, 119, 206, 234, 267, 285, 298, 336, 350, 418, 486, 531, 571, 599, 682, 777, 806, 844, 865, 876, 909, 946, 953, 994, 1022, 1075, 1104, 1113, 1136, 1158, 1164, 1183, 1190, 1226, 1250, 1283, 1306, 1332, 1350, 1367, 1408, 1424, 1462, 1474, 1498, 1536, 1570, 1656, 1661, 1730, 3038, 3054, 3058, 3090, 3113, 3121, 3145, 3208, 3480, 3509, 3582, 3591, 3598
Zero-point energy: 543 kJ/mol
Entropy at 298.15 K (vibrations below 60 cm^-1 counted as 60): 454.9 J/(mol K)
Rotational constants (GHz): 2.749, 0.490, 0.451

24
NC[C@@H](N)C(=O)NC[C@@H]1CO1
C 0.3097 -0.5435 0.3679
H -0.0740 1.2477 -0.4490
C -2.8421 0.6611 0.0672
C 2.6946 -1.0831 0.8304
H -1.8895 -1.0868 -0.7102
N -0.4639 0.3291 -0.3044
C -4.0638 1.1872 -0.5337
H 2.3894 -1.8728 1.5191
H 3.6390 -0.6652 1.1799
H -1.9037 0.3122 -1.8057
C -1.7889 -0.0039 -0.7685
H -2.8558 0.3836 1.1153
H 2.6888 1.7601 0.5585
H 2.1152 -2.1778 -0.7775
H -4.2142 1.0817 -1.6010
H -4.9593 1.2774 0.0664
N 2.0174 1.1987 0.0535
C 1.6494 0.0272 0.8424
H 2.4770 0.8687 -0.7893
O -0.0123 -1.6997 0.6110
O -2.9973 2.0653 -0.1615
N 2.8713 -1.5456 -0.5457
H 1.4829 0.3465 1.8743
H 3.7300 -2.0682 -0.6395

**NCCNC(=O)[C@@H](N)C1CC1, C7H15N3O**

Vibrational wavenumbers, cm⁻¹: 30, 48, 65, 77, 127, 160, 225, 227, 257, 271, 296, 328, 386, 413, 519, 548, 625, 667, 752, 779, 815, 840, 861, 868, 897, 922, 939, 963, 976, 1052, 1073, 1078, 1100, 1108, 1131, 1140, 1159, 1191, 1201, 1224, 1246, 1283, 1304, 1327, 1348, 1360, 1404, 1429, 1435, 1473, 1476, 1514, 1519, 1559, 1654, 1658, 1741, 3018, 3019, 3066, 3088, 3127, 3140, 3155, 3160, 3230, 3249, 3501, 3505, 3587, 3588, 3612
Zero-point energy: 605 kJ/mol
Entropy at 298.15 K (vibrations below 60 cm^-1 counted as 60): 463.1 J/(mol K)
Rotational constants (GHz): 2.485, 0.541, 0.486

26
NCCNC(=O)[C@@H](N)C1CC1
H 0.7716 -1.9938 2.5816
C -0.0328 -0.3842 -1.2432
H 0.7135 1.7190 -2.8362
H -0.8127 0.6242 3.0217
H -0.3916 -0.2351 -3.9633
H 0.8525 -0.5458 -1.8664
H -1.9882 0.6425 -3.9383
H 1.3731 0.4234 4.1038
H 2.1215 -0.0120 2.5653
C 1.2036 -0.0872 3.1555
H -1.8709 0.7820 -1.4412
N 0.7957 -1.4623 3.4424
O 1.4246 1.0680 -0.0127
H -0.8754 2.6071 -2.8173
H -0.1287 -2.3728 -0.7347
C -1.0288 0.4855 -3.4704
H 1.4788 -1.9143 4.0349
C 0.4803 0.2940 0.0248
C 0.0916 0.6340 2.4158
C -0.9510 0.5641 -1.9688
N -0.2163 0.0098 1.1447
H -0.9547 -0.6686 1.0549
H -1.3135 -1.8866 -1.7393
N -0.7660 -1.6125 -0.9338
H 0.3870 1.6640 2.2220
C -0.3632 1.6579 -2.8017

**NCCNC(=O)[C@@H](N)CN, C5H14N4O**

Vibrational wavenumbers, cm⁻¹: 41, 47, 82, 121, 136, 218, 249, 266, 292, 321, 340, 350, 363, 473, 539, 569, 579, 688, 793, 837, 852, 868, 892, 912, 938, 956, 999, 1037, 1071, 1112, 1133, 1143, 1185, 1213, 1229, 1260, 1302, 1332, 1351, 1386, 1395, 1405, 1410, 1423, 1483, 1495, 1497, 1571, 1651, 1658, 1674, 1729, 3038, 3042, 3051, 3060, 3084, 3094, 3116, 3477, 3490, 3508, 3569, 3580, 3582, 3596
Zero-point energy: 563 kJ/mol
Entropy at 298.15 K (vibrations below 60 cm^-1 counted as 60): 442.2 J/(mol K)
Rotational constants (GHz): 1.998, 0.845, 0.775

24
NCCNC(=O)[C@@H](N)CN
H 2.7777 -2.3827 -1.3023
N 2.5646 -0.7781 0.0065
H 2.7257 -0.0361 -0.6638
C -0.5149 0.2737 -0.7702
C 0.7845 -1.6496 -1.5479
H -2.1215 2.3662 1.4130
H 0.7083 1.9843 0.9116
H 1.8866 -0.4120 0.6639
H -2.5375 0.8291 -0.5091
N -0.0867 1.9182 1.5350
C 2.0048 -1.9362 -0.6745
N -0.2975 -1.0536 -0.7973
H 0.0033 2.6699 2.2033
H -1.2249 2.8108 -0.0471
H -0.8600 -1.5935 -0.1574
O 0.1273 1.0923 -1.4176
C -1.6660 0.7146 0.1394
H 1.0491 -0.9455 -2.3354
H -1.3265 -0.1790 1.9136
N -1.9609 -0.3153 1.1327
H -2.8993 -0.1960 1.4880
H 1.7448 -2.6786 0.0822
C -1.3117 2.0679 0.7470
H 0.4308 -2.5708 -2.0136

**NCCNC(=O)C(N)N, C4H12N4O**

Vibrational wavenumbers, cm⁻¹: 30, 64, 97, 109, 196, 204, 259, 282, 294, 326, 350, 462, 474, 534, 580, 686, 801, 819, 877, 894, 924, 959, 971, 1017, 1048, 1111, 1134, 1157, 1190, 1201, 1240, 1289, 1310, 1332, 1390, 1400, 1425, 1435, 1513, 1517, 1552, 1662, 1663, 1669, 1733, 3005, 3012, 3045, 3086, 3115, 3471, 3494, 3506, 3550, 3583, 3595, 3602
Zero-point energy: 486 kJ/mol
Entropy at 298.15 K (vibrations below 60 cm^-1 counted as 60): 425.3 J/(mol K)
Rotational constants (GHz): 3.073, 0.845, 0.696

21
NCCNC(=O)C(N)N
H 0.2225 -2.1178 0.9168
H 1.0904 2.2430 -0.0725
N -2.4627 -0.1894 1.6486
H -0.7552 0.5130 0.0289
C -1.3556 -1.0885 1.9728
C -0.6442 -1.4971 0.6991
N 2.5246 1.0982 -1.9890
H -1.3179 -2.0914 0.0728
O 1.5551 -1.3448 -1.0314
C 1.1233 0.9399 -1.6313
H 3.0688 1.1882 -1.1371
H 0.6952 2.9076 -1.5015
C 0.8563 -0.3572 -0.8523
H -0.6594 -0.5444 2.6110
H -3.2054 -0.6998 1.1879
N -0.1958 -0.3244 -0.0140
N 0.5746 2.0821 -0.9299
H -1.6616 -1.9924 2.5086
H 0.5660 0.8356 -2.5656
H -2.8597 0.2093 2.4875
H 2.8409 0.2304 -2.4093

**NCCNC(=O)[C@@H](N)c1ccc(Cl)cc1, C10H14ClN3O**

Vibrational wavenumbers, cm⁻¹: 21, 36, 43, 69, 81, 134, 161, 191, 222, 235, 253, 289, 322, 331, 360, 375, 416, 434, 501, 515, 548, 621, 639, 657, 680, 723, 771, 819, 830, 847, 865, 883, 902, 922, 948, 973, 990, 1034, 1074, 1098, 1114, 1119, 1126, 1138, 1172, 1195, 1197, 1224, 1274, 1306, 1313, 1326, 1347, 1359, 1376, 1400, 1426, 1438, 1476, 1511, 1528, 1560, 1620, 1643, 1657, 1661, 1745, 3022, 3038, 3071, 3090, 3131, 3192, 3194, 3211, 3214, 3498, 3502, 3584, 3588, 3612
Zero-point energy: 628 kJ/mol
Entropy at 298.15 K (vibrations below 60 cm^-1 counted as 60): 517.6 J/(mol K)
Rotational constants (GHz): 0.829, 0.307, 0.269

29
NCCNC(=O)[C@@H](N)c1ccc(Cl)cc1
H -0.3556 -1.4432 3.7591
H 0.0122 2.9448 -1.4654
N -0.8756 1.0362 1.5240
H 1.2197 -0.6168 1.4486
C 0.2895 -1.7197 -2.7234
C -0.5742 -0.7664 -2.2023
C -1.5539 0.6663 0.4208
N -0.4159 2.5947 -0.6181
H -0.6157 0.9635 3.5655
C 2.1688 -0.4857 -1.8366
C -1.0233 0.3289 2.7814
H -2.0848 0.1690 2.9625
C 1.2919 0.4616 -1.3159
O -2.4547 -0.1566 0.4069
H -0.0882 -2.5720 -3.2680
H -0.7994 -1.6750 2.0669
H -1.1070 3.2748 -0.3295
H 1.6532 -1.6236 2.6362
H -0.1121 1.6784 1.3887
H -1.9385 1.3774 -1.5243
H -1.6420 -0.8840 -2.3256
C 1.6578 -1.5691 -2.5354
Cl 2.7414 -2.7537 -3.1842
H 3.2356 -0.3871 -1.7000
H 1.6837 1.3030 -0.7616
N 1.1205 -0.7868 2.4422
C -1.0592 1.3113 -0.8792
C -0.2908 -1.0031 2.7640
C -0.0837 0.3328 -1.4976